Calculated conformers (isolated molecules, atoms numbered as in the SMILES, hydrogens last, machine-learned potential, ±0.4 kJ/mol)

CO/C(Cc1ccc(Cl)cc1)=N/CCCl:

conformer	shape	ΔE (kJ/mol)
1	C1-O2-C3-C4 178°; O2-C3-C4-C5 -105°; C3-C4-C5-C6 59°; C3-N12-C13-C14 -104°; N12-C13-C14-Cl15 -179°	0.0
2	C1-O2-C3-C4 -180°; O2-C3-C4-C5 106°; C3-C4-C5-C6 138°; C3-N12-C13-C14 -113°; N12-C13-C14-Cl15 69°	0.9
3	C1-O2-C3-C4 178°; O2-C3-C4-C5 -99°; C3-C4-C5-C6 -121°; C3-N12-C13-C14 176°; N12-C13-C14-Cl15 180°	3.4
4	C1-O2-C3-C4 177°; O2-C3-C4-C5 -96°; C3-C4-C5-C6 -129°; C3-N12-C13-C14 106°; N12-C13-C14-Cl15 176°	5.3
5	C1-O2-C3-C4 -180°; O2-C3-C4-C5 -40°; C3-C4-C5-C6 -74°; C3-N12-C13-C14 -113°; N12-C13-C14-Cl15 72°	5.6

CO/C(Cc1ccc(Cl)cc1)=N\CCCl:

conformer	shape	ΔE (kJ/mol)
1	C1-O2-C3-C4 -6°; O2-C3-C4-C5 77°; C3-C4-C5-C6 -138°; C3-N12-C13-C14 -145°; N12-C13-C14-Cl15 68°	0.0
2	C1-O2-C3-C4 -8°; O2-C3-C4-C5 -73°; C3-C4-C5-C6 138°; C3-N12-C13-C14 180°; N12-C13-C14-Cl15 -179°	0.9
3	C1-O2-C3-C4 -21°; O2-C3-C4-C5 -68°; C3-C4-C5-C6 139°; C3-N12-C13-C14 -114°; N12-C13-C14-Cl15 68°	2.7
4	C1-O2-C3-C4 -14°; O2-C3-C4-C5 -72°; C3-C4-C5-C6 -46°; C3-N12-C13-C14 84°; N12-C13-C14-Cl15 177°	3.0
5	C1-O2-C3-C4 -11°; O2-C3-C4-C5 -73°; C3-C4-C5-C6 136°; C3-N12-C13-C14 -170°; N12-C13-C14-Cl15 69°	3.7

CO/C(Cc1ccc(Cl)cc1)=N\CN(C)C:

conformer	shape	ΔE (kJ/mol)
1	C1-O2-C3-C4 -8°; O2-C3-C4-C5 -75°; C3-C4-C5-C6 -44°; C3-N12-C13-N14 176°; N12-C13-N14-C15 -62°	0.0
2	C1-O2-C3-C4 -13°; O2-C3-C4-C5 -71°; C3-C4-C5-C6 -39°; C3-N12-C13-N14 -176°; N12-C13-N14-C15 63°	0.2
3	C1-O2-C3-C4 -7°; O2-C3-C4-C5 -75°; C3-C4-C5-C6 138°; C3-N12-C13-N14 171°; N12-C13-N14-C15 -174°	4.8
4	C1-O2-C3-C4 -9°; O2-C3-C4-C5 -75°; C3-C4-C5-C6 -44°; C3-N12-C13-N14 -176°; N12-C13-N14-C15 -63°	5.3

CO/C(Cc1ccc(Cl)cc1)=N\COC(F)(F)F:

conformer	shape	ΔE (kJ/mol)
1	C1-O2-C3-C4 5°; O2-C3-C4-C5 77°; C3-C4-C5-C6 -135°; C3-N12-C13-O14 -172°; N12-C13-O14-C15 90°	0.0
2	C1-O2-C3-C4 3°; O2-C3-C4-C5 76°; C3-C4-C5-C6 -139°; C3-N12-C13-O14 -172°; N12-C13-O14-C15 92°	0.1
3	C1-O2-C3-C4 -8°; O2-C3-C4-C5 -75°; C3-C4-C5-C6 -47°; C3-N12-C13-O14 180°; N12-C13-O14-C15 91°	1.6
4	C1-O2-C3-C4 -8°; O2-C3-C4-C5 -72°; C3-C4-C5-C6 -41°; C3-N12-C13-O14 180°; N12-C13-O14-C15 92°	1.7
5	C1-O2-C3-C4 -7°; O2-C3-C4-C5 -76°; C3-C4-C5-C6 -47°; C3-N12-C13-O14 176°; N12-C13-O14-C15 175°	2.5

CO/C(Cc1ccc(F)cc1)=N/CB(O)O:

conformer	shape	ΔE (kJ/mol)
1	C1-O2-C3-C4 178°; O2-C3-C4-C5 -94°; C3-C4-C5-C6 -121°; C3-N12-C13-B14 -171°; N12-C13-B14-O15 179°; hydrogen bond O16-H···N12 2.12 Å	0.0
2	C1-O2-C3-C4 178°; O2-C3-C4-C5 -103°; C3-C4-C5-C6 -115°; C3-N12-C13-B14 -99°; N12-C13-B14-O15 -8°	0.5
3	C1-O2-C3-C4 180°; O2-C3-C4-C5 -116°; C3-C4-C5-C6 -143°; C3-N12-C13-B14 -106°; N12-C13-B14-O15 -21°; hydrogen bond O15-H···N12 2.26 Å	10.9
4	C1-O2-C3-C4 178°; O2-C3-C4-C5 -102°; C3-C4-C5-C6 61°; C3-N12-C13-B14 -101°; N12-C13-B14-O15 177°; hydrogen bond O16-H···N12 2.29 Å	12.3

CO/C(Cc1ccc(F)cc1)=N\CC(C)C:

conformer	shape	ΔE (kJ/mol)
1	C1-O2-C3-C4 -9°; O2-C3-C4-C5 -74°; C3-C4-C5-C6 -43°; C3-N12-C13-C14 175°; N12-C13-C14-C15 174°	0.0
2	C1-O2-C3-C4 -16°; O2-C3-C4-C5 -68°; C3-C4-C5-C6 -38°; C3-N12-C13-C14 -164°; N12-C13-C14-C15 -174°	0.9
3	C1-O2-C3-C4 -9°; O2-C3-C4-C5 -74°; C3-C4-C5-C6 138°; C3-N12-C13-C14 178°; N12-C13-C14-C15 -61°	0.9
4	C1-O2-C3-C4 -10°; O2-C3-C4-C5 -72°; C3-C4-C5-C6 -37°; C3-N12-C13-C14 179°; N12-C13-C14-C15 -62°	1.1
5	C1-O2-C3-C4 -7°; O2-C3-C4-C5 -77°; C3-C4-C5-C6 132°; C3-N12-C13-C14 103°; N12-C13-C14-C15 -69°	2.1